Calculated positions (Å) and forces (eV/Å, ±0.009), distorted molecules. Atoms in the order of the SMILES, hydrogens last

## O=C(C1CCC1)C1CC1

Energy above the relaxed shape: 3.836 eV

{"atoms": ["O", "C", "C", "C", "C", "C", "C", "C", "C", "H", "H", "H", "H", "H", "H", "H", "H", "H", "H", "H", "H"],
 "positions": [[-1.381, -1.388, 0.263], [-0.535, -0.433, 0.291], [0.956, -0.485, -0.002], [1.355, 0.4, -1.091], [2.266, -0.715, -1.561], [1.484, -1.685, -0.636], [-1.206, 0.855, 1.001], [-2.467, 1.343, 0.458], [-2.255, 0.895, 1.798], [1.448, -0.218, 0.92], [0.525, 0.474, -1.873], [1.859, 1.434, -0.992], [3.366, -0.575, -1.066], [2.434, -1.115, -2.614], [0.732, -2.365, -1.219], [2.061, -2.381, -0.164], [-0.144, 1.672, 1.158], [-2.688, 2.408, 0.238], [-2.934, 0.647, -0.308], [-2.646, -0.242, 2.255], [-2.355, 1.526, 2.687]],
 "forces": [[3.504, 2.21, -0.918], [-4.915, -1.655, 3.097], [-3.232, 0.642, 3.12], [0.342, 2.871, -4.161], [3.953, -1.789, -0.078], [-1.34, -1.43, -3.97], [12.423, 1.787, -5.155], [-2.406, 0.709, -3.552], [-6.437, -4.529, 8.241], [0.188, -0.029, 0.47], [0.848, 0.267, 1.116], [-1.11, -1.653, 0.296], [-2.413, -0.252, -1.242], [-0.399, 1.243, 1.119], [0.839, 1.714, 0.955], [1.48, -1.459, 1.904], [-3.461, -1.989, -0.325], [0.498, -0.83, 0.394], [0.546, 0.833, 1.282], [0.739, 3.074, -1.87], [0.353, 0.263, -0.727]]}

## COc1ccc([C@@H](CP(C)C)N=O)cc1

Energy above the relaxed shape: 1.946 eV

{"atoms": ["C", "O", "C", "C", "C", "C", "C", "C", "P", "C", "C", "N", "O", "C", "C", "H", "H", "H", "H", "H", "H", "H", "H", "H", "H", "H", "H", "H", "H", "H", "H"],
 "positions": [[-1.741, -3.197, 3.125], [-1.381, -3.261, 1.758], [-1.303, -2.082, 1.088], [-1.559, -0.837, 1.652], [-1.443, 0.309, 0.862], [-0.985, 0.216, -0.737], [-0.875, 1.482, -1.279], [0.574, 1.724, -1.698], [1.7, 2.026, -0.257], [2.217, 0.316, 0.17], [3.183, 2.523, -1.224], [-1.654, 1.338, -2.552], [-2.375, 2.278, -2.778], [-0.819, -1.03, -1.024], [-0.939, -2.175, -0.259], [-1.023, -2.604, 3.694], [-2.74, -2.779, 3.251], [-1.729, -4.221, 3.484], [-1.849, -0.738, 2.686], [-1.64, 1.276, 1.305], [-1.264, 2.351, -0.746], [0.614, 2.625, -2.316], [0.939, 0.889, -2.302], [2.49, -0.259, -0.716], [1.42, -0.204, 0.698], [3.081, 0.378, 0.83], [3.411, 1.805, -2.013], [3.019, 3.503, -1.671], [4.039, 2.596, -0.556], [-0.534, -1.113, -2.064], [-0.755, -3.152, -0.679]],
 "forces": [[0.001, -0.01, 0.033], [-0.027, 0.07, 0.071], [0.417, -0.911, -1.245], [0.057, 1.63, -0.644], [0.915, -0.969, -2.948], [-3.407, 0.821, 11.626], [0.986, 2.291, -3.303], [0.247, 0.518, -0.274], [0.022, 0.005, 0.023], [-0.014, 0.005, 0.005], [-0.053, 0.025, -0.012], [-0.097, 0.742, -0.642], [-0.095, -0.044, -0.051], [1.28, -2.682, -4.006], [-0.374, -0.364, 1.524], [-0.003, -0.013, 0.018], [-0.008, -0.006, 0.015], [-0.006, 0.006, 0.004], [-0.019, 0.053, 0.039], [0.031, 0.077, -0.152], [-0.08, -0.414, 0.324], [0.07, 0.051, -0.004], [-0.042, -0.004, 0.0], [0.005, -0.006, -0.015], [-0.013, -0.003, 0.001], [0.015, 0.001, 0.013], [0.012, -0.017, -0.014], [0.007, -0.011, 0.006], [0.008, -0.003, 0.019], [0.165, -0.922, -0.375], [0.001, 0.087, -0.034]]}

## C=C(C)[C@@H]1CC[C@H]1F

Energy above the relaxed shape: 1.139 eV

{"atoms": ["C", "C", "C", "C", "C", "C", "C", "F", "H", "H", "H", "H", "H", "H", "H", "H", "H", "H", "H"],
 "positions": [[-1.281, -0.617, -1.691], [-1.033, -0.546, -0.382], [-1.685, -1.462, 0.613], [-0.088, 0.448, 0.204], [0.838, 1.328, -0.668], [1.915, 1.204, 0.436], [1.112, 0.124, 0.988], [1.121, -0.289, 2.251], [-0.81, 0.056, -2.394], [-1.972, -1.347, -2.089], [-2.341, -2.178, 0.123], [-0.935, -2.008, 1.186], [-2.271, -0.886, 1.332], [-0.606, 1.083, 0.929], [0.488, 2.323, -0.923], [1.139, 0.806, -1.575], [1.798, 1.984, 1.186], [2.959, 1.12, 0.146], [1.572, -0.962, 0.419]],
 "forces": [[0.066, 0.096, 0.036], [0.199, -0.285, 0.293], [0.012, 0.007, -0.021], [-1.396, 1.524, 0.278], [0.055, -0.066, -0.167], [0.143, 2.264, 0.46], [3.115, -7.961, -3.546], [-0.501, 0.825, 1.925], [0.009, -0.019, -0.006], [-0.009, 0.018, 0.029], [-0.003, 0.006, 0.006], [0.015, 0.002, -0.019], [-0.019, 0.002, 0.005], [-0.711, 0.486, -0.338], [-0.006, -0.003, 0.025], [0.001, -0.015, 0.058], [0.254, 0.819, -0.264], [-0.128, -0.358, 0.245], [-1.096, 2.659, 1.003]]}

## Cc1ncccc1-c1ccc(Cl)cc1

Energy above the relaxed shape: 1.842 eV

{"atoms": ["C", "C", "N", "C", "C", "C", "C", "C", "C", "C", "C", "Cl", "C", "C", "H", "H", "H", "H", "H", "H", "H", "H", "H", "H"],
 "positions": [[0.832, 2.152, 0.755], [0.863, 0.745, 1.46], [1.392, 0.746, 2.636], [1.468, -0.48, 3.274], [0.795, -1.574, 2.736], [0.317, -1.542, 1.432], [0.235, -0.36, 0.772], [-0.31, -0.248, -0.55], [0.467, -0.451, -1.742], [-0.085, -0.433, -2.894], [-1.474, -0.143, -3.076], [-2.093, -0.014, -4.722], [-2.236, 0.121, -1.949], [-1.679, 0.062, -0.741], [1.477, 2.064, -0.215], [1.343, 2.896, 1.405], [-0.177, 2.42, 0.491], [1.797, -0.433, 4.196], [0.837, -2.548, 3.374], [-0.1, -2.366, 1.022], [1.449, -0.656, -1.636], [0.508, -0.572, -3.883], [-3.331, 0.312, -2.224], [-2.283, 0.237, 0.121]],
 "forces": [[2.177, -1.379, -0.563], [-1.493, 2.341, -2.793], [1.239, -1.735, 1.513], [-3.556, 0.865, -5.026], [1.974, -1.813, 2.227], [0.101, 1.317, 1.619], [2.034, 1.271, 1.605], [-1.316, 0.444, -2.493], [-0.966, 0.306, 6.131], [-2.543, 0.353, -8.13], [1.508, -0.015, -0.027], [0.15, -0.139, 1.014], [-3.121, 0.127, -4.574], [2.081, -0.437, 2.827], [-1.295, 0.247, 1.519], [-0.643, -0.556, -0.402], [-0.233, 0.274, -0.132], [1.877, -0.122, 4.374], [-0.284, 1.73, -1.482], [-1.175, -2.6, -1.209], [3.111, -0.6, 0.356], [-0.923, 0.129, 1.958], [1.563, -0.09, 1.174], [-0.273, 0.082, 0.515]]}

## CS(=O)(=O)/C=C\OCCF

Energy above the relaxed shape: 5.263 eV

{"atoms": ["C", "S", "O", "O", "C", "C", "O", "C", "C", "F", "H", "H", "H", "H", "H", "H", "H", "H", "H"],
 "positions": [[2.596, 0.867, -0.013], [1.057, 1.311, -0.525], [1.434, 3.135, -0.515], [0.667, 1.104, -1.72], [-0.003, 1.457, 0.772], [-0.531, 0.258, 1.029], [-0.084, -0.857, 0.419], [-1.051, -1.882, 0.224], [-2.041, -1.512, -0.847], [-2.93, -0.573, -0.343], [3.319, 0.997, -0.816], [2.347, -0.182, 0.116], [2.965, 1.31, 0.909], [-0.305, 2.335, 1.319], [-1.318, 0.123, 1.763], [-0.488, -2.761, -0.083], [-1.572, -2.095, 1.161], [-1.532, -1.069, -1.702], [-2.615, -2.387, -1.153]],
 "forces": [[1.005, -2.597, 0.371], [6.937, 16.965, 13.697], [-1.149, -5.823, 0.458], [-5.619, -5.621, -15.988], [-1.03, -2.342, 0.783], [-1.038, 0.015, 1.183], [0.177, 0.109, -0.02], [-0.106, -0.21, -0.115], [-0.054, -0.01, 0.024], [0.034, -0.006, -0.015], [-0.339, 0.115, -0.123], [1.34, -0.945, 0.458], [-0.615, 0.175, -0.18], [0.465, 0.264, -0.511], [-0.062, -0.157, -0.009], [-0.007, 0.022, 0.017], [0.051, 0.038, -0.012], [-0.022, -0.015, -0.024], [0.031, 0.021, 0.004]]}

## COC(Br)(CF)OC

Energy above the relaxed shape: 0.219 eV

{"atoms": ["C", "O", "C", "Br", "C", "F", "O", "C", "H", "H", "H", "H", "H", "H", "H", "H"],
 "positions": [[-1.631, 0.483, 1.072], [-0.237, 0.438, 0.754], [0.08, -0.16, -0.399], [-0.551, 0.96, -1.975], [-0.562, -1.503, -0.659], [-0.333, -2.344, 0.435], [1.447, -0.309, -0.465], [2.222, 0.855, -0.077], [-1.977, -0.519, 1.287], [-2.232, 0.956, 0.245], [-1.737, 1.097, 1.943], [-0.07, -1.94, -1.506], [-1.576, -1.45, -0.746], [1.854, 1.734, -0.654], [2.131, 1.037, 0.999], [3.218, 0.634, -0.331]],
 "forces": [[-0.374, 0.386, -0.975], [-0.772, 0.628, 0.616], [1.362, -0.41, -0.061], [-0.068, 0.12, -0.18], [2.558, -0.627, 0.991], [0.114, 0.276, -0.121], [-0.315, 0.437, -0.018], [-1.889, 0.418, -0.002], [-0.209, -0.174, 0.022], [0.702, -0.562, 0.657], [0.134, 0.217, 0.402], [0.006, -0.158, -0.504], [-2.642, 0.345, -0.603], [0.318, -0.545, 0.452], [-0.026, -0.038, -0.329], [1.099, -0.314, -0.347]]}